Proton affinity by substituent, calculated (isolated molecules, 298.15 K, from a machine-learned potential, ±1.8 kJ/mol)

substituent	molecule	product	proton affinity (kJ/mol)
difluoromethyl	N#CC(CBr)C(F)F	[NH+]#CC(CBr)C(F)F	765
carbamoyl	N#CC(CBr)C(N)=O	[NH+]#CC(CBr)C(N)=O	777
H	N#CCCBr	[NH+]#CCCBr	780
methyl	CC(C#N)CBr	CC(C#[NH+])CBr	791
vinyl	C=CC(C#N)CBr	C=CC(C#[NH+])CBr	792
4-chlorophenyl	N#CC(CBr)c1ccc(Cl)cc1	[NH+]#CC(CBr)c1ccc(Cl)cc1	795
dimethylamino	CN(C)C(C#N)CBr	CN(C)C(C#[NH+])CBr	800
methoxymethyl	COCC(C#N)CBr	COCC(C#[NH+])CBr	803